Computed bonds broken and formed (gas phase, 298.15 K, bond dissociation enthalpies in kJ/mol, ±3 kJ/mol)

CCCNC(=O)C(CSC)[N+](=O)[O-] + ClCl (chlorine) → CSCC(C(=O)NCC(C)Cl)[N+](=O)[O-] + Cl (hydrogen chloride)
Broken: C-H in CCCNC(=O)C(CSC)[N+](=O)[O-] 417.5, Cl-Cl in ClCl (chlorine) 242.0
Formed: C-Cl in CSCC(C(=O)NCC(C)Cl)[N+](=O)[O-] 360.2, H-Cl in Cl (hydrogen chloride) 431.1
ΔH = 659.5 - 791.3 = -131.8 kJ/mol